**Computed reaction thermochemistry (isolated molecules, 298.15 K, ±3 to 5 kJ/mol)**

reaction,ΔH (kJ/mol),ΔG (kJ/mol),log10 K
COC1C(C)CCCCC1OC(F)(F)F + ClCl (chlorine) → COC1(Cl)C(C)CCCCC1OC(F)(F)F + Cl (hydrogen chloride),-130,-123,21.6
COC1C(C)CCCCC1OC(F)(F)F + ClCl (chlorine) → COC1C(OC(F)(F)F)CCCC(Cl)C1C + Cl (hydrogen chloride),-126,-123,21.6
COC1C(N)(C#CS)C1(CO)Sc1cc(C(=O)OCCO)no1 + [H][H] (hydrogen) → COC1C(N)(C=CS)C1(CO)Sc1cc(C(=O)OCCO)no1,-160,-123,21.6
COC1C(N)(C#CS)C1(CO)Sc1cc(C(=O)OCCO)no1 → COC1C(N)(C#CS)C1(CO)Sc1cc(C(=O)OCC=O)no1 + [H][H] (hydrogen),96,55,-9.7
COC1C2CCNC21 + ClCl (chlorine) → COC1(Cl)C2CCNC21 + Cl (hydrogen chloride),-136,-133,23.3
COC1C2CCNC21 + ClCl (chlorine) → COC1C2NCC(Cl)C21 + Cl (hydrogen chloride),-131,-129,22.6
COC1CC(C#CCc2nnon2)C(NCc2ccccc2)C1 + O[N+](=O)[O-] (nitric acid) → COC1CC(C#CCc2nnon2)C(NCc2ccccc2[N+](=O)[O-])C1 + O (water),-118,-109,19.0
COC1CC(C#CCc2nnon2)C(NCc2ccccc2)C1 + ClCl (chlorine) → COC1CC(C#CCc2nnon2)C(NCc2ccc(Cl)cc2)C1 + Cl (hydrogen chloride),-117,-114,19.9